# Isomers of C16H24N2 (computed, gas phase, 298.15 K, from a machine-learned potential, ±1.2 kJ/mol)

isomer,ΔH relative to the lowest isomer listed (kJ/mol)
c1ccc(NC[C@@H]2C[C@@H]3CCCC[C@H]3CN2)cc1,0
c1ccc(NC[C@@H]2C[C@H]3CCCC[C@@H]3CN2)cc1,24
c1ccc(NC[C@@H]2C[C@@H]3CCCC[C@@H]3CN2)cc1,13
c1ccc(NC[C@@H]2C[C@H]3CCCC[C@H]3CN2)cc1,34